**Calculated acidities (gas phase, 298.15 K, machine-learned potential, ±0.02 eV)**

O=C1CCC(CO)O1

ion formed	atom	deprotonation enthalpy (eV)
O=C1CCC(C[O-])O1	O	15.740
O=C1[CH-]CC(CO)O1	C	15.764

Nc1ccc(COS(=O)(=O)c2ccccc2)cc1

ion formed	atom	deprotonation enthalpy (eV)
[NH-]c1ccc(COS(=O)(=O)c2ccccc2)cc1	N	15.291

NCc1cccc(CCC=O)c1

ion formed	atom	deprotonation enthalpy (eV)
NCc1cccc(C[CH-]C=O)c1	C	15.422
[NH-]Cc1cccc(CCC=O)c1	N	16.816

O=Cc1cc2ccccc2[nH]1

ion formed	atom	deprotonation enthalpy (eV)
O=Cc1cc2ccccc2[n-]1	N	14.762

C#CCC(=O)C(=O)COC(C)=O

ion formed	atom	deprotonation enthalpy (eV)
C#C[CH-]C(=O)C(=O)COC(C)=O	C	14.447
C#CCC(=O)C(=O)[CH-]OC(C)=O	C	14.878
C#CCC(=O)C(=O)COC([CH2-])=O	C	15.266
[C-]#CCC(=O)C(=O)COC(C)=O	C	15.780

Cc1ccc2nc(C3CC3)[nH]c2c1

ion formed	atom	deprotonation enthalpy (eV)
Cc1ccc2nc(C3CC3)[n-]c2c1	N	14.812

NCc1cnc(C(=O)O)cn1

ion formed	atom	deprotonation enthalpy (eV)
NCc1cnc(C(=O)[O-])cn1	O	14.636
[NH-]Cc1cnc(C(=O)O)cn1	N	16.008

COC(=O)COC(=O)C(O)C(=O)O

ion formed	atom	deprotonation enthalpy (eV)
COC(=O)COC(=O)C(O)C(=O)[O-]	O	14.066
COC(=O)COC(=O)[C-](O)C(=O)O	C	14.443
COC(=O)[CH-]OC(=O)C(O)C(=O)O	C	15.512

C#Cc1ccc2ccc(Cl)cc2n1

ion formed	atom	deprotonation enthalpy (eV)
[C-]#Cc1ccc2ccc(Cl)cc2n1	C	15.716